## Geometry (computed, gas phase, Å, at the energy minimum)

### COc1ccc(/C=C/C[SiH3])cc1, C10H14OSi

26
C10H14OSi
C -2.4092 -0.0144 -0.8890
C -1.5305 -1.5237 0.7713
C 3.4087 1.7024 0.6706
H -1.6821 -2.3832 1.4086
H 3.6284 2.2170 1.6097
H -3.2018 0.3263 -1.5365
H 3.3384 2.4636 -0.1089
H -1.0543 1.4998 -1.5572
H -5.1160 -0.4029 -0.5482
C -4.8123 -1.4284 -0.7649
C 1.1313 1.0139 -0.1182
H 1.2342 1.7122 -0.9436
O -3.7326 -1.8268 0.0560
H -5.6286 -2.1043 -0.5338
H 2.0339 0.2695 1.6223
H 0.4824 -1.2102 1.3744
C -1.1829 0.6500 -0.8989
H 4.9028 -0.5250 1.2777
C -0.1250 0.2593 -0.0828
H 6.1284 1.3045 0.3184
H -4.5565 -1.5142 -1.8225
C 2.1275 0.9386 0.7732
C -0.3237 -0.8547 0.7477
Si 4.8505 0.5633 0.2799
H 4.6746 -0.0286 -1.0603
C -2.5856 -1.1040 -0.0448

Rotational constants (GHz): 3.233, 0.258, 0.247

### COc1ccc(C/C=C/C(C)(C)C)cc1, C14H20O

35
C14H20O
C -5.7843 -1.6336 1.0390
H 1.0593 -0.8018 -1.1452
H 2.7368 -0.1351 -2.6516
C 2.2161 0.5072 0.0192
C 2.8787 1.3302 -1.0545
H -3.6476 -2.9296 1.0323
H 0.9493 -2.3035 0.9214
C 2.4627 0.9020 -2.4564
H 4.7065 0.1563 -1.0675
H 1.3867 1.0059 -2.5984
H 2.9626 1.5276 -3.1967
C 0.7098 -1.2397 0.9855
H -1.2124 -3.1818 1.0203
H 1.1218 -0.8759 1.9299
H 1.4180 2.9347 -0.9565
H -6.7930 -1.2347 1.0435
C -0.7934 -1.0853 0.9856
C -1.3768 0.1868 0.9641
C -3.0273 -2.0469 1.0143
C -3.5844 -0.7743 0.9983
C 4.3966 1.1893 -0.9087
O -4.9211 -0.5155 1.0031
H 2.4810 0.7906 1.0367
H 4.7213 1.4919 0.0878
H 2.7693 3.1268 0.1648
H -5.6237 -2.2270 1.9410
C 2.4931 2.7968 -0.8376
C -1.6370 -2.1859 1.0068
H -0.7385 1.0607 0.9326
H 3.0045 3.4369 -1.5582
H -3.2028 1.3272 0.9558
H -5.6475 -2.2672 0.1609
C 1.3567 -0.4985 -0.1472
H 4.9090 1.8196 -1.6374
C -2.7498 0.3460 0.9730

Rotational constants (GHz): 1.616, 0.210, 0.198

### COc1ccc(C/C=C\C(C)(C)C)cc1, C14H20O

35
C14H20O
H -3.9035 1.5341 -1.9929
C 2.4041 -1.5696 0.3536
C -0.9689 0.6504 -0.5251
H 0.4786 2.2013 -0.6496
H -0.6458 -1.1994 0.5190
H -1.6392 2.3733 -1.5999
H 3.2130 -2.1809 -0.0505
H -2.9306 -2.0635 0.1137
H -5.9633 0.8030 -1.3112
H 4.6077 -0.0961 -0.3594
H 1.7381 -1.3100 -0.4674
C -1.9096 1.3959 -1.2206
C 0.4348 1.1647 -0.3055
H 3.3941 -1.4123 2.8863
H 4.2237 1.3735 0.5447
H -5.4280 0.0760 -2.8463
C -3.2031 0.9205 -1.4481
C -5.7543 -0.1363 -1.8266
H 0.1748 1.6553 1.8056
C 1.8873 0.4985 1.6979
H 4.7326 -1.4124 1.7330
H -6.6536 -0.7421 -1.8537
H 4.3749 0.0411 2.6718
C -2.6307 -1.0943 -0.2586
C 3.9280 -0.8074 2.1522
H 1.9791 0.6052 2.7747
H 1.8420 -2.1779 1.0632
C -3.5629 -0.3323 -0.9666
H 1.1307 0.6028 -0.9258
C 2.9813 -0.3319 1.0482
C 0.8408 1.1161 1.1391
C 3.7923 0.5022 0.0516
C -1.3559 -0.6046 -0.0412
H 3.1819 0.8554 -0.7772
O -4.7904 -0.8981 -1.1285

Rotational constants (GHz): 1.816, 0.222, 0.211

### COc1ccc(C/C=C/NC(C)=O)cc1, C12H15NO2

30
C12H15NO2
C -2.0758 -2.6124 -1.4552
C 1.3812 -1.1247 -0.8340
H 3.1871 2.3806 4.0245
H 1.4549 -1.0342 1.3777
C 1.7483 -0.5019 0.4780
H -4.7867 0.1634 -2.3333
O 3.6075 3.1412 0.8587
C 3.3225 2.5022 1.8522
H 3.2817 4.0155 3.3368
H -2.9182 0.6579 -1.1011
H -2.5357 -3.5711 -1.6474
C 2.3751 0.6715 0.5748
O -4.2169 -1.6898 -1.5939
H 2.6760 1.2509 -0.2861
N 2.7092 1.2790 1.7866
C 3.6340 2.9919 3.2434
C -2.8864 -1.4798 -1.3981
H -5.0109 -0.0615 -0.5810
H 1.8030 -0.5223 -1.6416
C -2.3139 -0.2346 -1.1501
H 4.7145 2.9979 3.3727
H 1.8309 -2.1167 -0.9143
H -6.0619 -0.9166 -1.7299
C -5.0552 -0.5528 -1.5546
C -0.9371 -0.1384 -0.9607
C -0.7077 -2.4946 -1.2682
H -0.5014 0.8321 -0.7594
C -0.1131 -1.2565 -1.0203
H -0.0887 -3.3814 -1.3187
H 2.4837 0.8053 2.6425

Rotational constants (GHz): 1.422, 0.193, 0.178

### COc1ccc(C/C=C\NC(C)=O)cc1, C12H15NO2

30
C12H15NO2
H -0.0094 1.2061 0.2500
C -0.1082 -1.8429 0.9780
H -1.3074 -0.2474 -2.3285
C 2.0075 -3.6555 0.8552
H -1.6378 -0.6668 1.9088
C -2.7307 0.6753 -0.2017
H 2.7641 2.6901 1.3053
H 1.2210 -4.2391 1.3366
H 2.8189 -4.3129 0.5626
H 0.2117 -2.2737 1.9138
C -2.3632 2.0435 -0.7198
C -1.6184 -0.3431 -0.2045
C -0.9844 -0.7026 -1.4012
H 2.3815 -2.9044 1.5532
C -1.1663 -0.9280 0.9699
H -3.1252 0.7646 0.8146
C 0.5075 -2.1819 -0.2208
H -1.0489 3.6639 -1.0374
N -0.0139 2.1534 -0.0858
H -3.1614 2.6099 -1.1797
C -1.1807 2.6666 -0.6456
O 1.2593 3.9870 -0.5086
H 0.5528 -1.8802 -2.3369
C 0.0612 -1.6053 -1.4148
H 2.0787 1.1124 0.8549
H 3.1003 2.0129 -0.2820
C 1.1650 2.8530 -0.0819
C 2.3417 2.1043 0.4923
H -3.5560 0.2969 -0.8086
O 1.5407 -3.0560 -0.3378

Rotational constants (GHz): 0.837, 0.392, 0.302

### COc1ccc(C/C=C\Oc2ccccc2)cc1, C16H16O2

34
C16H16O2
H -1.4842 -1.2905 -2.7379
C -2.3483 2.9557 3.6362
C -1.8919 1.4963 -1.0900
H 0.0360 -0.4655 0.5869
C -3.4283 2.1317 3.3259
H -2.2983 3.4488 4.5959
H 2.9642 -2.7268 -2.6883
C -1.3348 3.1322 2.7046
H 5.1009 -2.2465 -2.0168
H 4.5351 -3.8453 -1.4738
C 4.9253 -2.8802 -1.1457
O 4.0493 -2.2572 -0.2288
C 2.3382 -2.2339 -1.9608
C -1.3881 2.4975 1.4654
H -0.4868 3.7602 2.9387
H -4.3309 0.8607 1.8323
C 1.0345 -1.8716 -2.3111
H -0.7986 1.1402 -2.7999
C 0.6770 -0.9648 -0.1301
H -1.9060 2.5735 -1.1988
H -0.5832 2.6140 0.7542
H 0.6807 -2.0962 -3.3095
H 2.3392 -1.1151 1.2287
C 0.1898 -1.2371 -1.4140
C -1.2055 -0.8082 -1.8000
C -3.4998 1.4997 2.0939
C -1.2908 0.6820 -1.9524
C -2.4794 1.6896 1.1660
O -2.5992 1.0079 -0.0174
C 1.9611 -1.3194 0.2371
H -1.9164 -1.1317 -1.0408
C 2.8017 -1.9544 -0.6815
H -4.2210 1.9847 4.0456
H 5.8588 -3.0304 -0.6138

Rotational constants (GHz): 0.834, 0.178, 0.155